Calculated torsional energies (isolated molecules, the rest relaxed at each angle, atoms numbered as in the SMILES, hydrogens last, ±0.1 kcal/mol)

CC(C)[C@@H]1N[C@@H]1CF

N5-C6-C7-F8 angle (degrees)	energy (kcal/mol)
0	1.0
30	1.6
60	0.5
90	0.5
120	2.3
150	2.6
180	0.6
210	0.0
240	1.7
270	3.5
300	1.7
330	0.6

C[C@@H](O)Cl

C1-C2-O3-H9 angle (degrees)	energy (kcal/mol)
0	3.0
30	1.1
60	0.5
90	1.6
120	2.3
150	1.1
180	0.0
210	1.1
240	3.2
270	4.4
300	4.5
330	4.2

NCc1cncs1

N1-C2-C3-C4 angle (degrees)	energy (kcal/mol)
0	0.5
30	1.0
60	1.2
90	0.2
120	0.1
150	0.8
180	1.4
210	0.8
240	0.1
270	0.2
300	1.2
330	1.0

O=Cc1ccon1

O1-C2-C3-C4 angle (degrees)	energy (kcal/mol)
0	0.0
30	1.6
60	5.1
90	7.4
120	6.7
150	5.2
180	4.5
210	5.2
240	6.7
270	7.4
300	5.1
330	1.6